Calculated conformers (isolated molecules, atoms numbered as in the SMILES, hydrogens last, ±0.4 kJ/mol):

**CC(C)(C)CC[C@H]1c2cn[nH]c2C[C@@H]1C(=O)N[C@H]1CCCCS1**

conformer: shape | ΔE (kJ/mol)
1: C1-C2-C5-C6 61°; C2-C5-C6-C7 177°; C5-C6-C7-C8 69°; C13-C14-C15-O16 -40°; C14-C15-N17-C18 166°; N17 on C18 equatorial | 0.00
2: C1-C2-C5-C6 -59°; C2-C5-C6-C7 -179°; C5-C6-C7-C8 72°; C13-C14-C15-O16 -22°; C14-C15-N17-C18 160°; N17 on C18 axial | 0.51
3: C1-C2-C5-C6 58°; C2-C5-C6-C7 -179°; C5-C6-C7-C8 178°; C13-C14-C15-O16 -75°; C14-C15-N17-C18 175°; N17 on C18 equatorial | 1.87
4: C1-C2-C5-C6 -64°; C2-C5-C6-C7 175°; C5-C6-C7-C8 65°; C13-C14-C15-O16 103°; C14-C15-N17-C18 167°; N17 on C18 equatorial | 2.46
5: C1-C2-C5-C6 59°; C2-C5-C6-C7 174°; C5-C6-C7-C8 69°; C13-C14-C15-O16 1°; C14-C15-N17-C18 171°; N17 on C18 axial | 4.59

**CC(C)(C)CC[C@H]1c2cn[nH]c2C[C@@H]1C(=O)N[C@@H]1CCCCS1**

1: C1-C2-C5-C6 63°; C2-C5-C6-C7 -176°; C5-C6-C7-C8 67°; C13-C14-C15-O16 117°; C14-C15-N17-C18 -172°; N17 on C18 equatorial | 0.00
2: C1-C2-C5-C6 -61°; C2-C5-C6-C7 178°; C5-C6-C7-C8 70°; C13-C14-C15-O16 -65°; C14-C15-N17-C18 -175°; N17 on C18 equatorial | 0.94
3: C1-C2-C5-C6 59°; C2-C5-C6-C7 -178°; C5-C6-C7-C8 176°; C13-C14-C15-O16 -11°; C14-C15-N17-C18 174°; N17 on C18 equatorial | 2.20
4: C1-C2-C5-C6 61°; C2-C5-C6-C7 178°; C5-C6-C7-C8 65°; C13-C14-C15-O16 -16°; C14-C15-N17-C18 168°; N17 on C18 equatorial | 3.42
5: C1-C2-C5-C6 60°; C2-C5-C6-C7 180°; C5-C6-C7-C8 -54°; C13-C14-C15-O16 -22°; C14-C15-N17-C18 180°; N17 on C18 equatorial | 4.47

**CC(C)(C)CCOc1ccc(C=O)[nH]1**

1: C1-C2-C5-C6 61°; C2-C5-C6-O7 -180°; C5-C6-O7-C8 -180°; C6-O7-C8-C9 0°; C10-C11-C12-O13 180° | 0.00
2: C1-C2-C5-C6 61°; C2-C5-C6-O7 76°; C5-C6-O7-C8 -179°; C6-O7-C8-C9 -3°; C10-C11-C12-O13 180° | 1.70
3: C1-C2-C5-C6 66°; C2-C5-C6-O7 -173°; C5-C6-O7-C8 79°; C6-O7-C8-C9 7°; C10-C11-C12-O13 180° | 2.02
4: C1-C2-C5-C6 -55°; C2-C5-C6-O7 -68°; C5-C6-O7-C8 -76°; C6-O7-C8-C9 -7°; C10-C11-C12-O13 -180° | 3.44
5: C1-C2-C5-C6 -61°; C2-C5-C6-O7 -180°; C5-C6-O7-C8 -180°; C6-O7-C8-C9 -179°; C10-C11-C12-O13 180° | 9.85

**CC(C)(C)CCOc1ccc2ncccc2c1**

1: C1-C2-C5-C6 -61°; C2-C5-C6-O7 -180°; C5-C6-O7-C8 180°; C6-O7-C8-C9 180° | 0.00
2: C1-C2-C5-C6 62°; C2-C5-C6-O7 -74°; C5-C6-O7-C8 179°; C6-O7-C8-C9 -177° | 1.53
3: C1-C2-C5-C6 65°; C2-C5-C6-O7 -175°; C5-C6-O7-C8 79°; C6-O7-C8-C9 -178° | 3.35
4: C1-C2-C5-C6 61°; C2-C5-C6-O7 180°; C5-C6-O7-C8 180°; C6-O7-C8-C9 0° | 6.95
5: C1-C2-C5-C6 61°; C2-C5-C6-O7 -75°; C5-C6-O7-C8 177°; C6-O7-C8-C9 6° | 8.38

**CC(C)(C)CCOc1onnc1S(C)(=O)=O**

1: C1-C2-C5-C6 62°; C2-C5-C6-O7 -177°; C5-C6-O7-C8 177°; C6-O7-C8-O9 -178°; N11-C12-S13-C14 -1° | 0.00
2: C1-C2-C5-C6 -179°; C2-C5-C6-O7 -174°; C5-C6-O7-C8 -70°; C6-O7-C8-O9 160°; N11-C12-S13-C14 28° | 0.87
3: C1-C2-C5-C6 -53°; C2-C5-C6-O7 80°; C5-C6-O7-C8 -173°; C6-O7-C8-O9 -6°; N11-C12-S13-C14 -73° | 2.25
4: C1-C2-C5-C6 -54°; C2-C5-C6-O7 83°; C5-C6-O7-C8 -167°; C6-O7-C8-O9 177°; N11-C12-S13-C14 5° | 3.36

**CC(C)(C)CCc1[nH]c(OC(F)(F)F)c(NN)c1C#N**

1: C1-C2-C5-C6 168°; C2-C5-C6-C7 63°; C5-C6-C7-N8 56°; N8-C9-O10-C11 -90°; C9-O10-C11-F12 -61° | 0.00
2: C1-C2-C5-C6 -62°; C2-C5-C6-C7 -180°; C5-C6-C7-N8 -87°; N8-C9-O10-C11 -92°; C9-O10-C11-F12 177° | 1.13
3: C1-C2-C5-C6 -180°; C2-C5-C6-C7 -176°; C5-C6-C7-N8 -102°; N8-C9-O10-C11 -92°; C9-O10-C11-F12 -61° | 1.21
4: C1-C2-C5-C6 60°; C2-C5-C6-C7 179°; C5-C6-C7-N8 -91°; N8-C9-O10-C11 -92°; C9-O10-C11-F12 179° | 3.09
5: C1-C2-C5-C6 170°; C2-C5-C6-C7 66°; C5-C6-C7-N8 -118°; N8-C9-O10-C11 -76°; C9-O10-C11-F12 -178° | 7.52